Bond dissociation enthalpy by substituent (computed, gas phase, 298.15 K, ±0.02 eV):

substituent: molecule, product, bond dissociation enthalpy (eV)
H: CC(=O)CC=N, CC(=O)[CH]C=N + [H], 3.720
hydroxy: CC(=O)CC(=N)O, CC(=O)[CH]C(=N)O + [H], 3.738
carboxy: CC(=O)CC(=N)C(=O)O, CC(=O)[CH]C(=N)C(=O)O + [H], 3.741
4-pyridyl: CC(=O)CC(=N)c1ccncc1, CC(=O)[CH]C(=N)c1ccncc1 + [H], 3.805
cyclobutyl: CC(=O)CC(=N)C1CCC1, CC(=O)[CH]C(=N)C1CCC1 + [H], 3.845
phenoxy: CC(=O)CC(=N)Oc1ccccc1, CC(=O)[CH]C(=N)Oc1ccccc1 + [H], 3.848
vinyl: C=CC(=N)CC(C)=O, C=CC(=N)[CH]C(C)=O + [H], 3.865